**Electron affinities of radicals (calculated, gas phase, 298.15 K, ±0.6 kcal/mol)**

radical,anion,electron affinity (kcal/mol)
CC(C)(C)c1cccnc1C[O],CC(C)(C)c1cccnc1C[O-],52.9
[CH2]S(=O)(=O)c1cccc(C(=O)OCO)c1,[CH2-]S(=O)(=O)c1cccc(C(=O)OCO)c1,59.5
COC(=O)C1=N[N]C(Cc2ccccc2)=C1,COC(=O)c1cc(Cc2ccccc2)[n-]n1,80.8
COC(=O)c1cncc(C([O])=O)c1,COC(=O)c1cncc(C(=O)[O-])c1,92.9